## Computed conformers (gas phase, atoms numbered as in the SMILES, hydrogens last, ±0.4 kJ/mol)

### CSC[C@@H](C)OC(=O)CCCl

conformer	shape	ΔE (kJ/mol)
1	C1-S2-C3-C4 -68°; S2-C3-C4-C5 -175°; C3-C4-O6-C7 103°; C4-O6-C7-O8 8°; O6-C7-C9-C10 -179°	0.00
2	C1-S2-C3-C4 81°; S2-C3-C4-C5 76°; C3-C4-O6-C7 80°; C4-O6-C7-O8 2°; O6-C7-C9-C10 140°	1.00
3	C1-S2-C3-C4 79°; S2-C3-C4-C5 75°; C3-C4-O6-C7 80°; C4-O6-C7-O8 1°; O6-C7-C9-C10 179°	2.09
4	C1-S2-C3-C4 78°; S2-C3-C4-C5 75°; C3-C4-O6-C7 81°; C4-O6-C7-O8 1°; O6-C7-C9-C10 -146°	2.27
5	C1-S2-C3-C4 -67°; S2-C3-C4-C5 -176°; C3-C4-O6-C7 104°; C4-O6-C7-O8 8°; O6-C7-C9-C10 90°	2.44

### CSC[C@@H](C)OC(=O)CCc1ccccc1

conformer	shape	ΔE (kJ/mol)
1	C1-S2-C3-C4 81°; S2-C3-C4-C5 79°; C3-C4-O6-C7 82°; C4-O6-C7-O8 5°; O6-C7-C9-C10 126°	0.00
2	C1-S2-C3-C4 -81°; S2-C3-C4-C5 -56°; C3-C4-O6-C7 145°; C4-O6-C7-O8 5°; O6-C7-C9-C10 107°	2.49
3	C1-S2-C3-C4 77°; S2-C3-C4-C5 73°; C3-C4-O6-C7 79°; C4-O6-C7-O8 0°; O6-C7-C9-C10 168°	6.39
4	C1-S2-C3-C4 80°; S2-C3-C4-C5 74°; C3-C4-O6-C7 80°; C4-O6-C7-O8 2°; O6-C7-C9-C10 86°	7.72
5	C1-S2-C3-C4 76°; S2-C3-C4-C5 74°; C3-C4-O6-C7 150°; C4-O6-C7-O8 4°; O6-C7-C9-C10 46°	8.43